Calculated positions (Å), relaxed molecules. Atoms in no particular order

22
C8H10BrNO2
N 0.115 -2.028 0.489
H -3.153 1.811 0.967
H -1.634 3.472 1.994
H -0.172 -1.346 1.180
O 2.096 -0.973 -0.015
C 0.130 2.633 1.102
C 0.863 -1.392 -0.548
H 1.709 -3.200 -1.332
H -0.714 -2.468 0.109
C 0.651 1.641 0.279
C -0.212 0.707 -0.286
O 0.265 -0.260 -1.148
C -1.579 0.763 -0.043
H 2.299 -1.585 0.699
H -2.226 0.035 -0.513
H 0.795 3.364 1.540
C -2.090 1.761 0.780
C 1.149 -2.346 -1.695
H 1.697 -1.816 -2.465
H 1.706 1.578 0.067
C -1.236 2.695 1.356
Br -0.459 -3.046 -2.519

SMILES: N[C@@](O)(CBr)Oc1ccccc1

31
C10H20Si
H 1.835 -1.873 0.681
Si 1.797 -0.778 3.710
H 0.081 2.125 -2.285
H -0.022 2.038 0.548
C 0.899 -1.572 1.154
C -0.917 1.694 -2.372
C -0.504 1.071 0.709
H 2.993 -1.640 3.599
C -1.079 0.936 -3.707
C -0.585 -0.337 -2.985
H -0.933 -0.101 2.482
C -0.977 0.329 -1.646
H -2.129 0.847 -3.983
H 0.585 -2.412 1.781
H -1.167 -1.513 0.484
H -1.045 -1.289 -3.245
H 2.150 0.425 4.493
C -0.126 0.526 2.094
H -2.018 0.088 -1.406
H 1.923 0.293 1.531
H -0.014 1.352 2.801
C 1.152 -0.315 2.017
H 0.925 0.320 -0.720
H 0.499 -0.434 -3.057
H -0.034 -2.028 -0.749
H -1.655 2.452 -2.115
H -1.582 1.251 0.670
H 0.749 -1.528 4.439
C -0.112 0.111 -0.426
C -0.169 -1.326 0.077
H -0.515 1.288 -4.568

SMILES: [SiH3][C@H]1CC[C@@H](C2CCC2)CC1

33
C13H18ClN
C 1.637 -1.021 0.945
N -0.595 -1.147 -0.098
Cl 1.738 4.067 4.120
H 0.420 0.468 -1.990
C -1.348 -0.411 0.887
H 2.675 1.454 4.726
H -1.377 0.666 0.707
C -2.360 -0.989 -3.467
H 0.745 3.516 1.517
H 0.999 -2.365 -0.517
C 2.233 1.436 3.740
C 1.134 2.598 1.932
H 0.372 -0.672 -3.332
H 0.699 1.428 0.200
C -1.520 -0.457 -2.313
C -1.297 -1.570 -1.288
H -0.357 0.924 -3.510
H -0.911 -0.572 1.871
C 1.102 1.417 1.203
H 2.607 -0.643 3.418
C 2.190 0.262 2.999
C 0.708 -1.516 0.093
C 1.695 2.597 3.202
H -3.316 -1.378 -3.119
H -2.559 -0.207 -4.199
H -0.721 -2.371 -1.759
C 1.611 0.221 1.725
H -1.833 -1.798 -3.979
H 2.541 -1.610 1.029
H -2.267 -1.986 -0.997
H -2.077 0.344 -1.819
H -2.373 -0.785 0.889
C -0.195 0.103 -2.811

SMILES: CC(C)CN(C)/C=C\c1ccc(Cl)cc1

19
C7H7NO4
O 1.762 2.775 -0.481
C -0.359 0.893 -0.090
N 2.190 2.101 -1.415
H 1.871 0.564 -2.808
H 0.259 1.597 0.453
C 1.446 0.982 -1.912
O -1.658 -1.121 0.312
H -0.900 -0.975 -1.477
C -0.989 -1.876 2.302
C 0.344 0.459 -1.346
H -2.526 -2.867 1.020
H 0.475 -0.183 2.604
C -0.707 -0.254 0.790
H -1.271 1.418 -0.388
C -1.807 -2.104 1.251
O -0.202 -0.577 -2.013
C -0.269 -0.672 2.001
H -0.907 -2.484 3.185
O 3.250 2.324 -1.988

SMILES: O=[N+]([O-])/C=C(/O)Cc1ccco1

16
C3H6FN3O3
N 0.039 -1.180 -0.495
C 0.685 -1.992 -1.462
N -0.795 2.255 0.259
H -1.072 2.824 1.041
H 1.453 -1.408 -1.959
O -0.076 -0.546 2.328
O 0.674 0.809 -1.402
O 0.768 1.455 2.365
H 1.091 -2.882 -0.990
H 0.042 2.606 -0.183
F -0.217 -2.413 -2.423
C -0.691 0.898 0.560
C 0.079 0.175 -0.561
H -1.650 0.421 0.750
N 0.083 0.582 1.877
H -0.415 -1.605 0.296

SMILES: N[C@@H](C(=O)NCF)[N+](=O)[O-]

25
C8H15NSi
H 2.503 -0.070 1.791
C 0.435 0.207 1.640
H -3.076 0.342 -0.699
H -3.737 -0.865 0.412
H -1.200 1.755 -1.004
N -1.723 -0.467 0.751
C -0.401 1.306 -0.427
C 0.846 1.360 -0.903
C 2.025 0.773 -0.197
H 0.249 -0.193 2.629
H 2.824 1.522 -0.129
H -1.308 1.391 1.490
C 1.683 0.272 1.170
C -0.776 0.654 0.878
H -3.390 0.764 0.999
H -1.925 -2.372 -0.053
C -3.043 -0.028 0.337
H 3.147 -0.107 -2.561
H 1.032 1.848 -1.853
H 3.966 -1.158 -0.557
Si 2.763 -0.627 -1.232
H -0.256 -1.852 0.206
H -1.172 -1.218 -1.172
H 1.775 -1.708 -1.397
C -1.242 -1.526 -0.119

SMILES: CN(C)[C@H]1C=C[C@@H]([SiH3])C=C1